Computed bonds broken and formed (isolated molecules, 298.15 K, bond dissociation enthalpies in kcal/mol, machine-learned potential, ±0.5 kcal/mol):

CC(=O)OCC(N)=S + chlorine, ClCl -> NC(=S)COC(=O)CCl + hydrogen chloride, Cl; broken C-H in CC(=O)OCC(N)=S 98.6, Cl-Cl in chlorine, ClCl 57.8; formed C-Cl in NC(=S)COC(=O)CCl 76.6, H-Cl in hydrogen chloride, Cl 103.0; ΔH 156.4 - 179.6 = -23.2 kcal/mol

N#CCC(N)=S + water, O -> NC(=S)CO + hydrogen cyanide, C#N; broken C-C in N#CCC(N)=S 109.7, O-H in water, O 118.6; formed C-O in NC(=S)CO 86.1, C-H in hydrogen cyanide, C#N 126.3; ΔH 228.3 - 212.4 = 15.9 kcal/mol